One bond to hydrogen stretched or pressed: calculated positions (bohr) and forces (hartree/bohr, ±0.00018); atoms in the order of the SMILES, hydrogens last

molecule	bond	relaxed length (bohr)	length (bohr)	force on H, away from its neighbour (hartree/bohr)	energy above the relaxed shape (hartree)
O=C[C@H](/C=C/CF)[C@H]1CO1	C6–H16	2.058	2.676	-0.0852	0.0358
C[C@H](Br)P(C)C	C5–H13	2.059	2.677	-0.0876	0.0366

# O=C[C@H](/C=C/CF)[C@H]1CO1

atom x y z Fx Fy Fz
O1 1.232 1.069 -5.381 -0.0003 0.0000 0.0002
C2 0.083 2.253 -3.808 0.0004 0.0001 -0.0003
C3 -0.280 1.394 -1.097 -0.0002 -0.0005 0.0004
C4 0.990 -1.074 -0.569 0.0000 -0.0016 -0.0014
C5 2.643 -1.424 1.295 0.0069 -0.0004 0.0018
C6 3.911 -3.887 1.774 0.0664 0.0059 0.0011
F7 3.399 -4.684 4.229 0.0050 0.0028 -0.0083
C8 -3.092 1.254 -0.585 0.0001 -0.0002 -0.0002
C9 -4.144 2.107 1.813 0.0001 0.0002 0.0004
O10 -4.359 3.629 -0.417 -0.0001 0.0002 -0.0002
H11 -0.828 4.069 -4.274 0.0000 -0.0002 0.0001
H12 0.481 2.881 0.120 0.0001 0.0003 0.0001
H13 0.515 -2.635 -1.811 0.0003 0.0004 0.0001
H14 3.151 0.123 2.537 0.0000 0.0001 0.0004
H15 3.232 -5.339 0.483 0.0062 -0.0003 0.0001
H16 6.571 -3.682 1.567 -0.0848 -0.0066 0.0056
H17 -4.116 -0.171 -1.646 0.0000 0.0000 0.0000
H18 -5.905 1.321 2.485 -0.0003 -0.0002 0.0001
H19 -2.874 2.844 3.239 0.0000 0.0000 0.0000

# C[C@H](Br)P(C)C

atom x y z Fx Fy Fz
C1 0.977 -2.661 3.086 0.0001 0.0000 0.0002
C2 -0.486 -0.398 2.102 -0.0004 -0.0009 -0.0004
Br3 -3.887 -1.546 1.085 -0.0003 -0.0002 -0.0002
P4 1.289 1.354 -0.334 0.0023 0.0033 -0.0034
C5 1.105 -0.798 -3.036 0.0290 0.0346 -0.0557
C6 -1.035 3.730 -1.285 0.0000 -0.0002 0.0002
H7 2.811 -2.036 3.788 0.0001 0.0000 -0.0001
H8 1.284 -4.042 1.592 0.0000 -0.0003 0.0000
H9 -0.043 -3.584 4.614 0.0000 0.0001 -0.0001
H10 -0.876 0.927 3.626 0.0001 0.0002 -0.0003
H11 2.226 -2.486 -2.677 0.0025 0.0021 -0.0047
H12 -0.836 -1.338 -3.462 0.0012 0.0023 -0.0050
H13 2.164 0.446 -5.157 -0.0348 -0.0410 0.0692
H14 -0.255 4.818 -2.849 0.0001 -0.0003 -0.0001
H15 -1.377 5.024 0.278 -0.0002 0.0001 0.0003
H16 -2.817 2.876 -1.863 0.0002 0.0002 -0.0001